Reaction enthalpies from bond strengths, calculated (isolated molecules, 298.15 K, bond dissociation enthalpies in kcal/mol, from a machine-learned potential, ±0.5 kcal/mol)

COCOC(=O)C(O)C1CC1 + water, O → COCOC(=O)C(O)O + cyclopropane, C1CC1; broken C-C in COCOC(=O)C(O)C1CC1 85.3, O-H in water, O 118.6; formed C-O in COCOC(=O)C(O)O 84.4, C-H in cyclopropane, C1CC1 108.7; ΔH 203.9 - 193.1 = 10.8 kcal/mol